**Calculated heats of reaction (gas phase, 298.15 K, from a machine-learned potential, ±0.6 kcal/mol)**

{"reaction": "C#CC(C=C)N=C=O + hydrogen chloride, Cl ⇌ C#CC(CCCl)N=C=O", "type": "addition of hydrogen chloride to the C=C bond", "heat_of_reaction_kcal_per_mol": -17.1, "gibbs_energy_of_reaction_kcal_per_mol": -6.5}
{"reaction": "C#CC(C=C)N=C=O + hydrogen bromide, Br ⇌ C#CC(CCBr)N=C=O", "type": "addition of hydrogen bromide to the C=C bond", "heat_of_reaction_kcal_per_mol": -19.3, "gibbs_energy_of_reaction_kcal_per_mol": -8.5}
{"reaction": "C#CC(C=C)N=C=O + hydrogen, [H][H] ⇌ C#CC(CC)N=C=O", "type": "hydrogenation of the C=C bond", "heat_of_reaction_kcal_per_mol": -32.8, "gibbs_energy_of_reaction_kcal_per_mol": -24.1}
{"reaction": "C#CC(C=C)N=C=O + hydrogen bromide, Br ⇌ C#CC(N=C=O)C(C)Br", "type": "addition of hydrogen bromide to the C=C bond", "heat_of_reaction_kcal_per_mol": -20.0, "gibbs_energy_of_reaction_kcal_per_mol": -9.0}